## Calculated bond strengths (gas phase, 298.15 K, from a machine-learned potential, ±2 kJ/mol)

### C=Cc1ccccc1-c1ccccc1

bond: radicals formed, bond dissociation enthalpy (kJ/mol)
C-C: [CH]=C (vinyl radical) + [c]1ccccc1-c1ccccc1, 478.8
C-C: C=Cc1[c]cccc1 + [c]1ccccc1 (phenyl radical), 485.9
C-H: [CH]=Cc1ccccc1-c1ccccc1 + [H] (hydrogen atom), 468.5
C-H: C=[C]c1ccccc1-c1ccccc1 + [H] (hydrogen atom), 428.8
C-H: C=Cc1[c]cccc1-c1ccccc1 + [H] (hydrogen atom), 469.6
C-H: C=Cc1c[c]ccc1-c1ccccc1 + [H] (hydrogen atom), 472.0
C-H: C=Cc1cc[c]cc1-c1ccccc1 + [H] (hydrogen atom), 472.2
C-H: C=Cc1ccc[c]c1-c1ccccc1 + [H] (hydrogen atom), 472.0
C-H: C=Cc1ccccc1-c1[c]cccc1 + [H] (hydrogen atom), 472.4
C-H: C=Cc1ccccc1-c1c[c]ccc1 + [H] (hydrogen atom), 471.0
C-H: C=Cc1ccccc1-c1cc[c]cc1 + [H] (hydrogen atom), 472.3

### C=Cc1ccccc1C

C-C: [CH]=C (vinyl radical) + Cc1[c]cccc1, 480.4
C-C: C=Cc1[c]cccc1 + [CH3] (methyl radical), 426.2
C-H: [CH]=Cc1ccccc1C + [H] (hydrogen atom), 464.5
C-H: C=[C]c1ccccc1C + [H] (hydrogen atom), 424.3
C-H: C=Cc1[c]cccc1C + [H] (hydrogen atom), 468.4
C-H: C=Cc1c[c]ccc1C + [H] (hydrogen atom), 471.9
C-H: C=Cc1cc[c]cc1C + [H] (hydrogen atom), 471.6
C-H: C=Cc1ccc[c]c1C + [H] (hydrogen atom), 470.4
C-H: [CH2]c1ccccc1C=C + [H] (hydrogen atom), 375.2